Reaction enthalpies from bond strengths (computed, isolated molecules, 298.15 K, bond dissociation enthalpies in kcal/mol, from a machine-learned potential, ±0.5 kcal/mol)

CC(CC#N)[N+](=O)[O-] + [H][H] → N#CCC[N+](=O)[O-] + C: ΔH -8.0 kcal/mol
  broken: C-C in CC(CC#N)[N+](=O)[O-] 90.3, H-H in [H][H] 104.1
  formed: C-H in N#CCC[N+](=O)[O-] 97.7, C-H in C 104.7

CC(=O)C1CN(C#N)CCO1 + O → CC(=O)O + N#CN1CCOCC1: ΔH -7.5 kcal/mol
  broken: C-C in CC(=O)C1CN(C#N)CCO1 80.8, O-H in O 118.6
  formed: C-O in CC(=O)O 109.3, C-H in N#CN1CCOCC1 97.6

CC(=O)NCC(=O)Nc1cccc(CO)c1 + N → CC(=O)NCC(=O)Nc1cccc(N)c1 + CO: ΔH 5.9 kcal/mol
  broken: C-C in CC(=O)NCC(=O)Nc1cccc(CO)c1 99.1, N-H in N 107.2
  formed: C-N in CC(=O)NCC(=O)Nc1cccc(N)c1 104.4, C-H in CO 96.0